Calculated heats of reaction (gas phase, 298.15 K, ±2 kJ/mol):

reaction: type; ΔH (kJ/mol)
BCS(C)(=O)=O + ClCl ⇌ BCS(=O)(=O)CCl + Cl: chlorination of a saturated carbon; -98
BCS(C)(=O)=O + ClCl ⇌ BC(Cl)S(C)(=O)=O + Cl: chlorination of a saturated carbon; -102
BCS(C)=O + ClCl ⇌ BCS(=O)CCl + Cl: chlorination of a saturated carbon; -122
BCS(C)=O + ClCl ⇌ BC(Cl)S(C)=O + Cl: chlorination of a saturated carbon; -105
BCSC + OO ⇌ BCS(C)=O + O: oxidation of the sulfur atom with hydrogen peroxide; -222